# Calculated conformers (isolated molecules, atoms numbered as in the SMILES, hydrogens last, ±0.1 kcal/mol)

## C[C@@H]1CC[C@@]2(O[C@@H]3C[C@@H]4CCCCN[C@H]4[C@@H]3NO)OC[C@@H](Br)[C@H]2C1

| conformer | shape | energy above the lowest (kcal/mol) |
| --- | --- | --- |
| 1 | C4-C5-O6-C7 67°; C5-O6-C7-C8 -134°; C15-C16-N17-O18 169°; C16-N17-O18-H49 92°; hydrogen bond O18-H···O19 1.97 Å | 0.00 |
| 2 | C4-C5-O6-C7 164°; C5-O6-C7-C8 -99°; C15-C16-N17-O18 177°; C16-N17-O18-H49 -123° | 2.10 |
| 3 | C4-C5-O6-C7 58°; C5-O6-C7-C8 -115°; C15-C16-N17-O18 172°; C16-N17-O18-H49 56°; hydrogen bond O18-H···O19 1.98 Å | 2.18 |
| 4 | C4-C5-O6-C7 91°; C5-O6-C7-C8 -68°; C15-C16-N17-O18 172°; C16-N17-O18-H49 57°; hydrogen bond O18-H···O6 1.94 Å | 7.00 |

## C[C@@H]1CC[C@@]2(O[C@H]3C[C@@H]4CCCCN[C@@H]4[C@@H]3NO)OC[C@@H](Br)[C@@H]2C1

| conformer | shape | energy above the lowest (kcal/mol) |
| --- | --- | --- |
| 1 | C4-C5-O6-C7 80°; C5-O6-C7-C8 96°; C15-C16-N17-O18 83°; C16-N17-O18-H49 -127°; C1 on C2 equatorial; O6 on C5 axial; O19 on C5 equatorial; C21 on C23 equatorial | 0.00 |
| 2 | C4-C5-O6-C7 71°; C5-O6-C7-C8 141°; C15-C16-N17-O18 56°; C16-N17-O18-H49 -63°; C1 on C2 equatorial; O6 on C5 axial; O19 on C5 equatorial; C21 on C23 equatorial; hydrogen bond O18-H···N14 1.98 Å | 1.65 |
| 3 | C4-C5-O6-C7 71°; C5-O6-C7-C8 113°; C15-C16-N17-O18 52°; C16-N17-O18-H49 127°; C1 on C2 equatorial; O6 on C5 axial; O19 on C5 equatorial; C21 on C23 equatorial | 1.94 |
| 4 | C4-C5-O6-C7 77°; C5-O6-C7-C8 98°; C15-C16-N17-O18 -80°; C16-N17-O18-H49 139°; C1 on C2 equatorial; O6 on C5 axial; O19 on C5 equatorial; C21 on C23 equatorial; hydrogen bond N14-H···O18 2.13 Å | 2.74 |
| 5 | C4-C5-O6-C7 73°; C5-O6-C7-C8 122°; C15-C16-N17-O18 81°; C16-N17-O18-H49 -105°; C1 on C2 equatorial; O6 on C5 axial; O19 on C5 equatorial; C21 on C23 equatorial | 3.36 |

## C[C@@H]1CC[C@]2(S(=O)(=O)N[C@@H]3CCCCCN3)OCC[C@@H](C#N)[C@H]2C1

| conformer | shape | energy above the lowest (kcal/mol) |
| --- | --- | --- |
| 1 | C4-C5-S6-O7 -170°; C5-S6-N9-C10 -74°; S6-N9-C10-C11 -132°; hydrogen bond N16-H···O17 2.18 Å | 0.00 |
| 2 | C4-C5-S6-O7 57°; C5-S6-N9-C10 -73°; S6-N9-C10-C11 -130°; hydrogen bond N16-H···O17 2.20 Å | 0.77 |
| 3 | C4-C5-S6-O7 -168°; C5-S6-N9-C10 109°; S6-N9-C10-C11 -157° | 1.41 |
| 4 | C4-C5-S6-O7 -150°; C5-S6-N9-C10 -114°; S6-N9-C10-C11 -113°; C1 on C2 axial; S6 on C5 axial; O17 on C5 equatorial; C20 on C23 equatorial; C4 on C5 equatorial; S6 on C5 axial; C21 on C20 axial; C24 on C23 equatorial; hydrogen bond N9-H···N22 2.29 Å | 1.70 |